Bonds broken and formed, computed (isolated molecules, 298.15 K, bond dissociation enthalpies in kJ/mol, ±2 kJ/mol):

C=CC1CCC(F)CC1 + Cl (hydrogen chloride) -> C=CC1CCC(Cl)CC1 + F (hydrogen fluoride)
Broken: C-F in C=CC1CCC(F)CC1 483.1, Cl-H in Cl (hydrogen chloride) 431.1
Formed: C-Cl in C=CC1CCC(Cl)CC1 361.0, F-H in F (hydrogen fluoride) 570.3
ΔH = 914.2 - 931.3 = -17.1 kJ/mol

O=C(O)c1nc(C(F)(F)F)co1 + F (hydrogen fluoride) -> O=C(O)F + FC(F)(F)c1cocn1
Broken: C-C in O=C(O)c1nc(C(F)(F)F)co1 452.1, F-H in F (hydrogen fluoride) 570.3
Formed: C-F in O=C(O)F 508.9, C-H in FC(F)(F)c1cocn1 502.8
ΔH = 1022.4 - 1011.7 = 10.7 kJ/mol

C=CCC=CCOC=C + Cl (hydrogen chloride) -> C=CCl (vinyl chloride) + C=COCC=CC
Broken: C-C in C=CCC=CCOC=C 359.6, Cl-H in Cl (hydrogen chloride) 431.1
Formed: C-Cl in C=CCl (vinyl chloride) 396.0, C-H in C=COCC=CC 366.8
ΔH = 790.7 - 762.8 = 27.9 kJ/mol

C=CCCCCC(=O)OC + C (methane) -> COC(C)=O (methyl acetate) + C=CCCCC
Broken: C-C in C=CCCCCC(=O)OC 393.2, C-H in C (methane) 438.0
Formed: C-C in COC(C)=O (methyl acetate) 395.3, C-H in C=CCCCC 424.3
ΔH = 831.2 - 819.6 = 11.6 kJ/mol